# Computed geometry and vibrations (isolated molecules, Å, at the energy minimum)

## Nc1ccc(/C=C/C=C\C=C/C=O)cc1, C13H13NO

28
C13H13NO
H -1.683 -2.928 -2.788
C 1.173 0.140 1.364
H 1.005 3.492 1.929
C 1.296 2.459 2.068
C 0.809 1.485 1.216
N 2.700 3.117 3.931
O -4.322 -1.867 -5.520
H -0.168 -2.898 -0.996
H 1.071 -1.915 0.717
C -2.167 -0.808 -2.844
C -3.060 -0.777 -3.859
H -3.498 0.163 -4.165
C -3.515 -1.944 -4.615
C 2.546 0.792 3.264
C 2.170 2.126 3.110
C -0.203 -0.810 -0.512
H -3.098 -2.923 -4.334
C -0.615 -1.954 -1.287
H 3.018 2.795 4.829
H 2.354 -1.208 2.542
H -1.933 0.139 -2.375
C 2.053 -0.177 2.404
C -1.489 -1.972 -2.323
H -0.621 0.158 -0.751
C 0.680 -0.925 0.502
H 3.227 0.515 4.059
H 2.135 3.946 4.011
H 0.137 1.780 0.423

Vibrational wavenumbers, cm⁻¹: 20, 37, 45, 75, 127, 136, 144, 177, 192, 290, 298, 306, 352, 370, 407, 413, 430, 464, 526, 559, 582, 600, 653, 727, 730, 768, 815, 822, 825, 838, 871, 877, 949, 965, 970, 976, 999, 1009, 1022, 1030, 1087, 1106, 1147, 1180, 1198, 1234, 1245, 1275, 1294, 1318, 1334, 1350, 1361, 1383, 1434, 1466, 1482, 1556, 1600, 1626, 1648, 1658, 1664, 1676, 1728, 2965, 3136, 3152, 3165, 3169, 3173, 3183, 3186, 3192, 3195, 3199, 3573, 3678
Zero-point energy: 6.163 eV
Entropy at 298.15 K (vibrations below 60 cm^-1 counted as 60): 506.5 J/(mol K)
Rotational constants (GHz): 2.389, 0.155, 0.146

## Nc1ccc(/C=C/C=C\C=C\C=O)cc1, C13H13NO

28
C13H13NO
H -0.146 0.815 2.376
C -4.739 -0.913 -1.509
H 2.113 1.149 2.878
C -4.732 -1.369 -2.895
C -3.509 -0.128 0.474
C 4.186 0.471 0.285
H -2.460 0.530 2.158
H -3.733 -1.410 -3.369
C 1.874 0.104 -0.324
C -3.588 -0.585 -0.891
H -2.668 -0.671 -1.460
C -2.369 0.198 1.130
H 4.500 1.151 2.297
C 0.040 0.493 1.356
C 3.766 0.853 1.560
C -1.027 0.149 0.606
H -4.448 -0.044 1.006
H 3.525 -0.190 -1.650
C 2.418 0.854 1.882
H 1.155 -0.192 -1.075
H -5.697 -0.854 -1.007
N 5.531 0.520 -0.069
O -5.725 -1.688 -3.517
C 3.216 0.100 -0.654
C 1.440 0.480 0.955
H 5.788 -0.083 -0.832
H -0.882 -0.179 -0.415
H 6.172 0.439 0.702

Vibrational wavenumbers, cm⁻¹: 21, 38, 64, 80, 114, 128, 168, 197, 207, 270, 272, 299, 358, 366, 413, 417, 429, 472, 529, 543, 561, 602, 651, 688, 729, 783, 813, 824, 836, 867, 870, 878, 949, 962, 970, 993, 1011, 1024, 1030, 1048, 1090, 1141, 1147, 1183, 1198, 1224, 1246, 1277, 1291, 1314, 1321, 1346, 1351, 1361, 1409, 1452, 1475, 1556, 1609, 1626, 1650, 1660, 1668, 1676, 1738, 2913, 3137, 3149, 3154, 3169, 3172, 3175, 3181, 3183, 3186, 3195, 3572, 3676
Zero-point energy: 6.159 eV
Entropy at 298.15 K (vibrations below 60 cm^-1 counted as 60): 506.8 J/(mol K)
Rotational constants (GHz): 1.482, 0.169, 0.152

## CS[C@@H]1CC[C@@H]1P(C)C, C7H15PS

24
C7H15PS
H -1.880 -1.433 -0.087
S 0.538 2.105 1.185
H -2.771 1.241 0.821
H -0.378 -1.983 1.431
C 1.691 2.798 -0.011
H 0.660 -0.749 2.189
C -1.773 -0.393 -0.393
H 1.337 -2.306 1.716
H 2.485 3.284 0.551
C 0.617 -1.536 1.440
P 1.123 -0.867 -0.194
C -1.848 0.676 0.719
H -1.010 2.189 -0.618
H -2.477 -0.195 -1.199
H -0.175 0.275 -1.814
H 0.967 -2.143 -2.263
H -1.568 0.269 1.689
H -0.192 -2.768 -1.072
C -0.663 1.402 0.053
H 2.120 2.007 -0.623
C 0.815 -2.371 -1.208
H 1.195 3.538 -0.637
H 1.534 -3.140 -0.926
C -0.347 0.104 -0.749

Vibrational wavenumbers, cm⁻¹: 83, 93, 122, 129, 168, 181, 196, 210, 224, 238, 270, 333, 369, 437, 579, 650, 696, 724, 734, 745, 826, 862, 886, 903, 938, 957, 965, 974, 979, 984, 1040, 1053, 1092, 1186, 1227, 1241, 1259, 1266, 1291, 1302, 1312, 1327, 1354, 1467, 1468, 1475, 1476, 1480, 1491, 1494, 1506, 3025, 3030, 3038, 3042, 3055, 3064, 3072, 3110, 3110, 3112, 3124, 3128, 3135, 3140, 3145
Zero-point energy: 5.616 eV
Entropy at 298.15 K (vibrations below 60 cm^-1 counted as 60): 443.9 J/(mol K)
Rotational constants (GHz): 1.618, 0.893, 0.745